Geometry (calculated, gas phase, Å, at the energy minimum)

19
C5H9NO4
C -1.689 0.436 -1.736
C -0.700 0.240 0.380
C -0.418 1.052 1.654
O -0.073 -2.247 -0.763
H 2.125 -2.775 -0.699
O 2.112 -1.867 -0.378
H -0.516 2.112 1.408
H -2.395 -0.364 -1.505
H 1.812 1.474 0.334
H -0.836 0.009 -2.263
C 1.589 0.520 0.819
H 2.494 -0.047 0.996
O 0.913 0.736 2.035
H -2.169 1.183 -2.360
N 0.632 -0.220 0.012
O -1.277 1.103 -0.553
H -1.334 -0.635 0.535
H -1.077 0.796 2.477
C 0.809 -1.508 -0.392
SMILES: CO[C@@H]1COCN1C(=O)O